Computed bond strengths (isolated molecules, 298.15 K, some bonds left out, machine-learned potential, ±0.4 kcal/mol)

ON=Cc1c[nH]nn1:

bond	radicals formed	bond dissociation enthalpy (kcal/mol)
C-H	ON=Cc1[c][nH]nn1 + hydrogen atom, [H]	122.3
C-C	[CH]=NO + [c]1c[nH]nn1	120.9
N-H	ON=CC1=C[N]N=N1 + hydrogen atom, [H]	102.8
O-H	[O]N=Cc1c[nH]nn1 + hydrogen atom, [H]	84.1
N-O	hydroxyl radical, [OH] + [N]=Cc1c[nH]nn1	64.5

COC(C)C(=O)O:

bond	radicals formed	bond dissociation enthalpy (kcal/mol)
C-O	COC(C)[C]=O + hydroxyl radical, [OH]	107.7
C-H	[CH2]C(OC)C(=O)O + hydrogen atom, [H]	103.1
C-H	[CH2]OC(C)C(=O)O + hydrogen atom, [H]	97.4
C-C	C[CH]OC + O=[C]O	86.2
C-H	CO[C](C)C(=O)O + hydrogen atom, [H]	86.0
C-O	methyl radical, [CH3] + CC([O])C(=O)O	84.5
C-C	CO[CH]C(=O)O + methyl radical, [CH3]	79.0
C-O	methoxy radical, C[O] + C[CH]C(=O)O	77.6